Enthalpies of homolysis (computed, isolated molecules, 298.15 K, some bonds left out, ±2 kJ/mol):

C#CC(C)(O)O:

{"bond": "C-C", "radicals_formed": "[C]#C + C[C](O)O", "enthalpy_of_homolysis_kj_per_mol": 493}
{"bond": "C-C", "radicals_formed": "C#C[C](O)O + [CH3]", "enthalpy_of_homolysis_kj_per_mol": 335}
{"bond": "C-O", "radicals_formed": "C#C[C](C)O + [OH]", "enthalpy_of_homolysis_kj_per_mol": 357}
{"bond": "C-H", "radicals_formed": "[C]#CC(C)(O)O + [H]", "enthalpy_of_homolysis_kj_per_mol": 558}
{"bond": "C-H", "radicals_formed": "C#CC([CH2])(O)O + [H]", "enthalpy_of_homolysis_kj_per_mol": 435}
{"bond": "O-H", "radicals_formed": "C#CC(C)([O])O + [H]", "enthalpy_of_homolysis_kj_per_mol": 454}

C#CCC(C)(O)O:

{"bond": "C-C", "radicals_formed": "[C]#C + [CH2]C(C)(O)O", "enthalpy_of_homolysis_kj_per_mol": 531}
{"bond": "C-C", "radicals_formed": "C#C[CH2] + C[C](O)O", "enthalpy_of_homolysis_kj_per_mol": 327}
{"bond": "C-C", "radicals_formed": "C#CC[C](O)O + [CH3]", "enthalpy_of_homolysis_kj_per_mol": 373}
{"bond": "C-O", "radicals_formed": "C#CC[C](C)O + [OH]", "enthalpy_of_homolysis_kj_per_mol": 418}
{"bond": "C-H", "radicals_formed": "[C]#CCC(C)(O)O + [H]", "enthalpy_of_homolysis_kj_per_mol": 557}
{"bond": "C-H", "radicals_formed": "C#C[CH]C(C)(O)O + [H]", "enthalpy_of_homolysis_kj_per_mol": 384}
{"bond": "C-H", "radicals_formed": "C#CCC([CH2])(O)O + [H]", "enthalpy_of_homolysis_kj_per_mol": 433}
{"bond": "O-H", "radicals_formed": "C#CCC(C)([O])O + [H]", "enthalpy_of_homolysis_kj_per_mol": 453}

C#CCC(O)(O)Cc1ccc(F)cc1:

{"bond": "C-C", "radicals_formed": "[C]#C + [CH2]C(O)(O)Cc1ccc(F)cc1", "enthalpy_of_homolysis_kj_per_mol": 531}
{"bond": "C-C", "radicals_formed": "C#C[CH2] + O[C](O)Cc1ccc(F)cc1", "enthalpy_of_homolysis_kj_per_mol": 333}
{"bond": "C-O", "radicals_formed": "C#CC[C](O)Cc1ccc(F)cc1 + [OH]", "enthalpy_of_homolysis_kj_per_mol": 421}
{"bond": "C-C", "radicals_formed": "C#CC[C](O)O + [CH2]c1ccc(F)cc1", "enthalpy_of_homolysis_kj_per_mol": 325}
{"bond": "C-C", "radicals_formed": "C#CCC([CH2])(O)O + Fc1cc[c]cc1", "enthalpy_of_homolysis_kj_per_mol": 445}
{"bond": "C-F", "radicals_formed": "C#CCC(O)(O)Cc1cc[c]cc1 + [F]", "enthalpy_of_homolysis_kj_per_mol": 530}
{"bond": "C-H", "radicals_formed": "[C]#CCC(O)(O)Cc1ccc(F)cc1 + [H]", "enthalpy_of_homolysis_kj_per_mol": 557}
{"bond": "C-H", "radicals_formed": "C#C[CH]C(O)(O)Cc1ccc(F)cc1 + [H]", "enthalpy_of_homolysis_kj_per_mol": 382}
{"bond": "O-H", "radicals_formed": "C#CCC([O])(O)Cc1ccc(F)cc1 + [H]", "enthalpy_of_homolysis_kj_per_mol": 451}
{"bond": "C-H", "radicals_formed": "C#CCC(O)(O)[CH]c1ccc(F)cc1 + [H]", "enthalpy_of_homolysis_kj_per_mol": 382}
{"bond": "C-H", "radicals_formed": "C#CCC(O)(O)Cc1[c]cc(F)cc1 + [H]", "enthalpy_of_homolysis_kj_per_mol": 473}
{"bond": "C-H", "radicals_formed": "C#CCC(O)(O)Cc1c[c]c(F)cc1 + [H]", "enthalpy_of_homolysis_kj_per_mol": 482}

C#CCC(O)(O)c1ccc(C)cc1:

{"bond": "C-C", "radicals_formed": "[C]#C + [CH2]C(O)(O)c1ccc(C)cc1", "enthalpy_of_homolysis_kj_per_mol": 531}
{"bond": "C-C", "radicals_formed": "C#C[CH2] + Cc1ccc([C](O)O)cc1", "enthalpy_of_homolysis_kj_per_mol": 288}
{"bond": "C-O", "radicals_formed": "C#CC[C](O)c1ccc(C)cc1 + [OH]", "enthalpy_of_homolysis_kj_per_mol": 383}
{"bond": "C-C", "radicals_formed": "C#CC[C](O)O + Cc1cc[c]cc1", "enthalpy_of_homolysis_kj_per_mol": 422}
{"bond": "C-C", "radicals_formed": "C#CCC(O)(O)c1cc[c]cc1 + [CH3]", "enthalpy_of_homolysis_kj_per_mol": 433}
{"bond": "C-H", "radicals_formed": "[C]#CCC(O)(O)c1ccc(C)cc1 + [H]", "enthalpy_of_homolysis_kj_per_mol": 557}
{"bond": "C-H", "radicals_formed": "C#C[CH]C(O)(O)c1ccc(C)cc1 + [H]", "enthalpy_of_homolysis_kj_per_mol": 384}
{"bond": "O-H", "radicals_formed": "C#CCC([O])(O)c1ccc(C)cc1 + [H]", "enthalpy_of_homolysis_kj_per_mol": 454}
{"bond": "C-H", "radicals_formed": "C#CCC(O)(O)c1[c]cc(C)cc1 + [H]", "enthalpy_of_homolysis_kj_per_mol": 473}
{"bond": "C-H", "radicals_formed": "C#CCC(O)(O)c1c[c]c(C)cc1 + [H]", "enthalpy_of_homolysis_kj_per_mol": 471}
{"bond": "C-H", "radicals_formed": "C#CCC(O)(O)c1ccc([CH2])cc1 + [H]", "enthalpy_of_homolysis_kj_per_mol": 375}

C#CCCC(O)(O)CC#N:

{"bond": "C-C", "radicals_formed": "[C]#C + [CH2]CC(O)(O)CC#N", "enthalpy_of_homolysis_kj_per_mol": 525}
{"bond": "C-C", "radicals_formed": "C#C[CH2] + [CH2]C(O)(O)CC#N", "enthalpy_of_homolysis_kj_per_mol": 340}
{"bond": "C-C", "radicals_formed": "C#CC[CH2] + N#CC[C](O)O", "enthalpy_of_homolysis_kj_per_mol": 379}
{"bond": "C-O", "radicals_formed": "C#CCC[C](O)CC#N + [OH]", "enthalpy_of_homolysis_kj_per_mol": 417}
{"bond": "C-C", "radicals_formed": "C#CCC[C](O)O + [CH2]C#N", "enthalpy_of_homolysis_kj_per_mol": 345}
{"bond": "C-C", "radicals_formed": "C#CCCC([CH2])(O)O + [C]#N", "enthalpy_of_homolysis_kj_per_mol": 510}
{"bond": "C-H", "radicals_formed": "[C]#CCCC(O)(O)CC#N + [H]", "enthalpy_of_homolysis_kj_per_mol": 559}
{"bond": "C-H", "radicals_formed": "C#C[CH]CC(O)(O)CC#N + [H]", "enthalpy_of_homolysis_kj_per_mol": 374}
{"bond": "C-H", "radicals_formed": "C#CC[CH]C(O)(O)CC#N + [H]", "enthalpy_of_homolysis_kj_per_mol": 426}
{"bond": "O-H", "radicals_formed": "C#CCCC([O])(O)CC#N + [H]", "enthalpy_of_homolysis_kj_per_mol": 462}
{"bond": "C-H", "radicals_formed": "C#CCCC(O)(O)[CH]C#N + [H]", "enthalpy_of_homolysis_kj_per_mol": 398}

C#CCCC(O)(O)NC(C)=O:

{"bond": "C-C", "radicals_formed": "[C]#C + [CH2]CC(O)(O)NC(C)=O", "enthalpy_of_homolysis_kj_per_mol": 527}
{"bond": "C-C", "radicals_formed": "C#C[CH2] + [CH2]C(O)(O)NC(C)=O", "enthalpy_of_homolysis_kj_per_mol": 347}
{"bond": "C-C", "radicals_formed": "C#CC[CH2] + CC(=O)N[C](O)O", "enthalpy_of_homolysis_kj_per_mol": 374}
{"bond": "C-O", "radicals_formed": "C#CCC[C](O)NC(C)=O + [OH]", "enthalpy_of_homolysis_kj_per_mol": 411}
{"bond": "C-N", "radicals_formed": "C#CCC[C](O)O + CC([NH])=O", "enthalpy_of_homolysis_kj_per_mol": 425}
{"bond": "C-N", "radicals_formed": "C#CCCC([NH])(O)O + C[C]=O", "enthalpy_of_homolysis_kj_per_mol": 419}
{"bond": "C-C", "radicals_formed": "C#CCCC(O)(O)N[C]=O + [CH3]", "enthalpy_of_homolysis_kj_per_mol": 382}
{"bond": "C-H", "radicals_formed": "[C]#CCCC(O)(O)NC(C)=O + [H]", "enthalpy_of_homolysis_kj_per_mol": 557}
{"bond": "C-H", "radicals_formed": "C#C[CH]CC(O)(O)NC(C)=O + [H]", "enthalpy_of_homolysis_kj_per_mol": 374}
{"bond": "C-H", "radicals_formed": "C#CC[CH]C(O)(O)NC(C)=O + [H]", "enthalpy_of_homolysis_kj_per_mol": 434}
{"bond": "O-H", "radicals_formed": "C#CCCC([O])(O)NC(C)=O + [H]", "enthalpy_of_homolysis_kj_per_mol": 470}
{"bond": "N-H", "radicals_formed": "C#CCCC(O)(O)[N]C(C)=O + [H]", "enthalpy_of_homolysis_kj_per_mol": 472}
{"bond": "C-H", "radicals_formed": "C#CCCC(O)(O)NC([CH2])=O + [H]", "enthalpy_of_homolysis_kj_per_mol": 412}

C=C(C)C(C)(O)O:

{"bond": "C-C", "radicals_formed": "C=[C]C(C)(O)O + [CH3]", "enthalpy_of_homolysis_kj_per_mol": 426}
{"bond": "C-C", "radicals_formed": "C=[C]C + C[C](O)O", "enthalpy_of_homolysis_kj_per_mol": 400}
{"bond": "C-C", "radicals_formed": "C=C(C)[C](O)O + [CH3]", "enthalpy_of_homolysis_kj_per_mol": 319}
{"bond": "C-O", "radicals_formed": "C=C(C)[C](C)O + [OH]", "enthalpy_of_homolysis_kj_per_mol": 361}
{"bond": "C-H", "radicals_formed": "[CH]=C(C)C(C)(O)O + [H]", "enthalpy_of_homolysis_kj_per_mol": 469}
{"bond": "C-H", "radicals_formed": "[CH2]C(=C)C(C)(O)O + [H]", "enthalpy_of_homolysis_kj_per_mol": 371}
{"bond": "C-H", "radicals_formed": "[CH2]C(O)(O)C(=C)C + [H]", "enthalpy_of_homolysis_kj_per_mol": 431}
{"bond": "O-H", "radicals_formed": "C=C(C)C(C)([O])O + [H]", "enthalpy_of_homolysis_kj_per_mol": 448}

C=C(C)C(O)(O)CBr:

{"bond": "C-C", "radicals_formed": "C=[C]C(O)(O)CBr + [CH3]", "enthalpy_of_homolysis_kj_per_mol": 428}
{"bond": "C-O", "radicals_formed": "C=C(C)[C](O)CBr + [OH]", "enthalpy_of_homolysis_kj_per_mol": 358}
{"bond": "C-C", "radicals_formed": "C=C(C)[C](O)O + [CH2]Br", "enthalpy_of_homolysis_kj_per_mol": 317}
{"bond": "C-Br", "radicals_formed": "[CH2]C(O)(O)C(=C)C + [Br]", "enthalpy_of_homolysis_kj_per_mol": 302}
{"bond": "C-H", "radicals_formed": "[CH]=C(C)C(O)(O)CBr + [H]", "enthalpy_of_homolysis_kj_per_mol": 470}
{"bond": "C-H", "radicals_formed": "[CH2]C(=C)C(O)(O)CBr + [H]", "enthalpy_of_homolysis_kj_per_mol": 371}
{"bond": "O-H", "radicals_formed": "C=C(C)C([O])(O)CBr + [H]", "enthalpy_of_homolysis_kj_per_mol": 458}
{"bond": "C-H", "radicals_formed": "C=C(C)C(O)(O)[CH]Br + [H]", "enthalpy_of_homolysis_kj_per_mol": 424}